# Conformers (computed, isolated molecules, atoms numbered as in the SMILES, hydrogens last, from a machine-learned potential, ±0.1 kcal/mol)

## CN(C)c1cc(OCc2c(CO)ccc3ccncc23)on1

| conformer | shape | relative energy (kcal/mol) |
| --- | --- | --- |
| 1 | C1-N2-C4-C5 -170°; C5-C6-O7-C8 136°; C6-O7-C8-C9 -58°; O7-C8-C9-C10 110°; C9-C10-C11-O12 -124°; hydrogen bond O12-H···N22 2.13 Å | 0.00 |
| 2 | C1-N2-C4-C5 33°; C5-C6-O7-C8 136°; C6-O7-C8-C9 -56°; O7-C8-C9-C10 110°; C9-C10-C11-O12 -124°; hydrogen bond O12-H···N22 2.16 Å | 0.28 |
| 3 | C1-N2-C4-C5 -171°; C5-C6-O7-C8 145°; C6-O7-C8-C9 -61°; O7-C8-C9-C10 122°; C9-C10-C11-O12 66° | 3.34 |
| 4 | C1-N2-C4-C5 -173°; C5-C6-O7-C8 -151°; C6-O7-C8-C9 64°; O7-C8-C9-C10 -122°; C9-C10-C11-O12 -65° | 3.41 |
| 5 | C1-N2-C4-C5 -171°; C5-C6-O7-C8 1°; C6-O7-C8-C9 178°; O7-C8-C9-C10 -105°; C9-C10-C11-O12 53° | 4.44 |

## CN[C@@H]1CCNC[C@H]1C(=O)O

| conformer | shape | relative energy (kcal/mol) |
| --- | --- | --- |
| 1 | C1-N2-C3-C4 49°; C7-C8-C9-O10 -22°; C8-C9-O11-H25 -5°; N2 on C3 equatorial; C9 on C8 equatorial; hydrogen bond O11-H···N2 1.71 Å | 0.00 |
| 2 | C1-N2-C3-C4 -63°; C7-C8-C9-O10 115°; C8-C9-O11-H25 179°; N2 on C3 equatorial; C9 on C8 equatorial; hydrogen bond N2-H···O10 2.27 Å | 0.96 |
| 3 | C1-N2-C3-C4 -76°; C7-C8-C9-O10 -153°; C8-C9-O11-H25 3°; N2 on C3 axial; C9 on C8 axial; hydrogen bond O11-H···N6 1.79 Å | 2.10 |
| 4 | C1-N2-C3-C4 -74°; C7-C8-C9-O10 36°; C8-C9-O11-H25 -179°; N2 on C3 equatorial; C9 on C8 equatorial | 2.23 |
| 5 | C1-N2-C3-C4 56°; C7-C8-C9-O10 51°; C8-C9-O11-H25 -178°; N2 on C3 equatorial; C9 on C8 equatorial | 2.63 |

## CC(=O)c1ccc(-c2ccc(F)cc2)s1

| conformer | shape | relative energy (kcal/mol) |
| --- | --- | --- |
| 1 | C1-C2-C4-C5 -2°; C6-C7-C8-C9 -29° | 0.00 |
| 2 | C1-C2-C4-C5 180°; C6-C7-C8-C9 -29° | 0.81 |